## Enthalpies of isomers (computed, isolated molecules, 298.15 K)

### C7H13NO2 (±0.2 kcal/mol)

isomer	relative enthalpy (kcal/mol)
C/C(O)=C/C(=O)CN(C)C	0.0
C/C(O)=C\C(=O)CN(C)C	9.9

### C4H4BrF (±0.16 kcal/mol)

isomer	relative enthalpy (kcal/mol)
C=C(Br)/C=C/F	0.0
C=C(Br)/C=C\F	2.4

### C7H8ClNO (±0.2 kcal/mol)

isomer	relative enthalpy (kcal/mol)
N#CC[C@@H]1CC[C@H](Cl)C1=O	0.0
N#CC[C@@H]1CC[C@@H](Cl)C1=O	0.3

### C6H5N (±0.17 kcal/mol)

isomer	relative enthalpy (kcal/mol)
CC#C/C=C\C#N	0.0
CC#C/C=C/C#N	0.1

### C19H38N4S (±0.3 kcal/mol)

isomer	relative enthalpy (kcal/mol)
CN([C@@H]1CCCCN1)[C@@H]1CCC[C@H](SC[C@@H]2CCC[C@H](N)CC2)N1	0.0
CN([C@@H]1CCCCN1)[C@@H]1CCC[C@@H](SC[C@H]2CCC[C@@H](N)CC2)N1	0.2
CN([C@@H]1CCCCN1)[C@@H]1CCC[C@@H](SC[C@@H]2CCC[C@H](N)CC2)N1	8.5

### C13H15NO2 (±0.7 kcal/mol)

isomer	relative enthalpy (kcal/mol)
O=C(Nc1ccccc1)[C@@H]1C[C@H]2CC[C@H]2O1	0.0
CCOc1cc(OCC)c2ncccc2c1	1.0